# Bond lengths and angles, calculated (isolated molecules, atoms numbered as in the SMILES, hydrogens last)

## CC(=O)N[C@@](N)(C#N)C[C@H]1CO1

{"bond": "C1-C2", "length_angstrom": 1.507}
{"bond": "C2=O3", "length_angstrom": 1.217}
{"bond": "C2-N4", "length_angstrom": 1.363}
{"bond": "N4-C5", "length_angstrom": 1.453}
{"bond": "C5-N6", "length_angstrom": 1.451}
{"bond": "C5-C7", "length_angstrom": 1.489}
{"bond": "C7#N8", "length_angstrom": 1.156}
{"bond": "C5-C9", "length_angstrom": 1.534}
{"bond": "C9-C10", "length_angstrom": 1.500}
{"bond": "C10-C11", "length_angstrom": 1.460}
{"bond": "C11-O12", "length_angstrom": 1.431}
{"bond": "O12-C10", "length_angstrom": 1.440}

{"angle": "C1-C2-O3", "value_degrees": 122.7}
{"angle": "C1-C2-N4", "value_degrees": 115.5}
{"angle": "O3-C2-N4", "value_degrees": 121.8}
{"angle": "C2-N4-C5", "value_degrees": 123.5}
{"angle": "N4-C5-N6", "value_degrees": 105.9}
{"angle": "N4-C5-C7", "value_degrees": 109.0}
{"angle": "N4-C5-C9", "value_degrees": 111.4}
{"angle": "N6-C5-C7", "value_degrees": 111.3}
{"angle": "N6-C5-C9", "value_degrees": 109.5}
{"angle": "C7-C5-C9", "value_degrees": 109.6}
{"angle": "C5-C7-N8", "value_degrees": 174.5}
{"angle": "C5-C9-C10", "value_degrees": 113.0}
{"angle": "C9-C10-C11", "value_degrees": 121.1}
{"angle": "C9-C10-O12", "value_degrees": 115.8}

## CC(=O)N[C@@](N)(C#N)CCCO

{"bond": "C1-C2", "length_angstrom": 1.506}
{"bond": "C2=O3", "length_angstrom": 1.220}
{"bond": "C2-N4", "length_angstrom": 1.359}
{"bond": "N4-C5", "length_angstrom": 1.448}
{"bond": "C5-N6", "length_angstrom": 1.453}
{"bond": "C5-C7", "length_angstrom": 1.494}
{"bond": "C7#N8", "length_angstrom": 1.157}
{"bond": "C5-C9", "length_angstrom": 1.536}
{"bond": "C9-C10", "length_angstrom": 1.528}
{"bond": "C10-C11", "length_angstrom": 1.518}
{"bond": "C11-O12", "length_angstrom": 1.430}

{"angle": "C1-C2-O3", "value_degrees": 122.6}
{"angle": "C1-C2-N4", "value_degrees": 115.5}
{"angle": "O3-C2-N4", "value_degrees": 122.0}
{"angle": "C2-N4-C5", "value_degrees": 121.5}
{"angle": "N4-C5-N6", "value_degrees": 110.1}
{"angle": "N4-C5-C7", "value_degrees": 108.4}
{"angle": "N4-C5-C9", "value_degrees": 109.4}
{"angle": "N6-C5-C7", "value_degrees": 111.9}
{"angle": "N6-C5-C9", "value_degrees": 110.2}
{"angle": "C7-C5-C9", "value_degrees": 106.7}
{"angle": "C5-C7-N8", "value_degrees": 175.3}
{"angle": "C5-C9-C10", "value_degrees": 115.8}
{"angle": "C9-C10-C11", "value_degrees": 115.8}
{"angle": "C10-C11-O12", "value_degrees": 113.0}

## CC(=O)NC[C@@](N)(C#N)C(=O)O

{"bond": "C1-C2", "length_angstrom": 1.504}
{"bond": "C2=O3", "length_angstrom": 1.224}
{"bond": "C2-N4", "length_angstrom": 1.357}
{"bond": "N4-C5", "length_angstrom": 1.444}
{"bond": "C5-C6", "length_angstrom": 1.543}
{"bond": "C6-N7", "length_angstrom": 1.466}
{"bond": "C6-C8", "length_angstrom": 1.468}
{"bond": "C8#N9", "length_angstrom": 1.156}
{"bond": "C6-C10", "length_angstrom": 1.557}
{"bond": "C10=O11", "length_angstrom": 1.200}
{"bond": "C10-O12", "length_angstrom": 1.321}

{"angle": "C1-C2-O3", "value_degrees": 122.2}
{"angle": "C1-C2-N4", "value_degrees": 116.2}
{"angle": "O3-C2-N4", "value_degrees": 121.7}
{"angle": "C2-N4-C5", "value_degrees": 122.4}
{"angle": "N4-C5-C6", "value_degrees": 112.3}
{"angle": "C5-C6-N7", "value_degrees": 113.8}
{"angle": "C5-C6-C8", "value_degrees": 108.5}
{"angle": "C5-C6-C10", "value_degrees": 106.8}
{"angle": "N7-C6-C8", "value_degrees": 110.1}
{"angle": "N7-C6-C10", "value_degrees": 109.3}
{"angle": "C8-C6-C10", "value_degrees": 108.2}
{"angle": "C6-C8-N9", "value_degrees": 177.7}
{"angle": "C6-C10-O11", "value_degrees": 121.8}
{"angle": "C6-C10-O12", "value_degrees": 113.4}

## CC(=O)NC[C@@](N)(C#N)C(C)=O

{"bond": "C1-C2", "length_angstrom": 1.507}
{"bond": "C2=O3", "length_angstrom": 1.220}
{"bond": "C2-N4", "length_angstrom": 1.361}
{"bond": "N4-C5", "length_angstrom": 1.437}
{"bond": "C5-C6", "length_angstrom": 1.541}
{"bond": "C6-N7", "length_angstrom": 1.451}
{"bond": "C6-C8", "length_angstrom": 1.475}
{"bond": "C8#N9", "length_angstrom": 1.157}
{"bond": "C6-C10", "length_angstrom": 1.554}
{"bond": "C10-C11", "length_angstrom": 1.497}
{"bond": "C10=O12", "length_angstrom": 1.206}

{"angle": "C1-C2-O3", "value_degrees": 122.1}
{"angle": "C1-C2-N4", "value_degrees": 115.3}
{"angle": "O3-C2-N4", "value_degrees": 122.5}
{"angle": "C2-N4-C5", "value_degrees": 122.7}
{"angle": "N4-C5-C6", "value_degrees": 109.5}
{"angle": "C5-C6-N7", "value_degrees": 109.0}
{"angle": "C5-C6-C8", "value_degrees": 108.6}
{"angle": "C5-C6-C10", "value_degrees": 110.1}
{"angle": "N7-C6-C8", "value_degrees": 112.9}
{"angle": "N7-C6-C10", "value_degrees": 108.8}
{"angle": "C8-C6-C10", "value_degrees": 107.4}
{"angle": "C6-C8-N9", "value_degrees": 178.6}
{"angle": "C6-C10-C11", "value_degrees": 117.3}
{"angle": "C6-C10-O12", "value_degrees": 118.9}

## CC(=O)NC[C@@](N)(C#N)C(F)(F)F

{"bond": "C1-C2", "length_angstrom": 1.505}
{"bond": "C2=O3", "length_angstrom": 1.221}
{"bond": "C2-N4", "length_angstrom": 1.360}
{"bond": "N4-C5", "length_angstrom": 1.442}
{"bond": "C5-C6", "length_angstrom": 1.549}
{"bond": "C6-N7", "length_angstrom": 1.443}
{"bond": "C6-C8", "length_angstrom": 1.483}
{"bond": "C8#N9", "length_angstrom": 1.156}
{"bond": "C6-C10", "length_angstrom": 1.536}
{"bond": "C10-F11", "length_angstrom": 1.337}
{"bond": "C10-F12", "length_angstrom": 1.331}
{"bond": "C10-F13", "length_angstrom": 1.328}

{"angle": "C1-C2-O3", "value_degrees": 122.6}
{"angle": "C1-C2-N4", "value_degrees": 115.6}
{"angle": "O3-C2-N4", "value_degrees": 121.9}
{"angle": "C2-N4-C5", "value_degrees": 122.6}
{"angle": "N4-C5-C6", "value_degrees": 114.2}
{"angle": "C5-C6-N7", "value_degrees": 110.1}
{"angle": "C5-C6-C8", "value_degrees": 108.8}
{"angle": "C5-C6-C10", "value_degrees": 108.6}
{"angle": "N7-C6-C8", "value_degrees": 113.8}
{"angle": "N7-C6-C10", "value_degrees": 107.8}
{"angle": "C8-C6-C10", "value_degrees": 107.7}
{"angle": "C6-C8-N9", "value_degrees": 176.6}
{"angle": "C6-C10-F11", "value_degrees": 111.0}
{"angle": "C6-C10-F12", "value_degrees": 111.0}

## CC(=O)NC[C@@](N)(C#N)CCO

{"bond": "C1-C2", "length_angstrom": 1.507}
{"bond": "C2=O3", "length_angstrom": 1.220}
{"bond": "C2-N4", "length_angstrom": 1.363}
{"bond": "N4-C5", "length_angstrom": 1.441}
{"bond": "C5-C6", "length_angstrom": 1.544}
{"bond": "C6-N7", "length_angstrom": 1.468}
{"bond": "C6-C8", "length_angstrom": 1.476}
{"bond": "C8#N9", "length_angstrom": 1.156}
{"bond": "C6-C10", "length_angstrom": 1.534}
{"bond": "C10-C11", "length_angstrom": 1.523}
{"bond": "C11-O12", "length_angstrom": 1.411}

{"angle": "C1-C2-O3", "value_degrees": 122.4}
{"angle": "C1-C2-N4", "value_degrees": 115.6}
{"angle": "O3-C2-N4", "value_degrees": 122.0}
{"angle": "C2-N4-C5", "value_degrees": 121.5}
{"angle": "N4-C5-C6", "value_degrees": 113.4}
{"angle": "C5-C6-N7", "value_degrees": 112.9}
{"angle": "C5-C6-C8", "value_degrees": 107.3}
{"angle": "C5-C6-C10", "value_degrees": 109.1}
{"angle": "N7-C6-C8", "value_degrees": 107.6}
{"angle": "N7-C6-C10", "value_degrees": 110.1}
{"angle": "C8-C6-C10", "value_degrees": 109.9}
{"angle": "C6-C8-N9", "value_degrees": 176.4}
{"angle": "C6-C10-C11", "value_degrees": 114.2}
{"angle": "C10-C11-O12", "value_degrees": 112.9}